**Computed isomers of C17H15N3O2 (gas phase, 298.15 K, ±0.3 kcal/mol)**

{"isomer": "C#C/C=C\\c1cc(C)c2cc(C(=O)CN)ncc2c1C(N)=O", "relative_enthalpy_kcal_per_mol": 0.0}
{"isomer": "C#C/C=C/c1cc(C)c2cc(C(=O)CN)ncc2c1C(N)=O", "relative_enthalpy_kcal_per_mol": 0.3}